## Reaction thermochemistry, computed (isolated molecules, 298.15 K, machine-learned potential, ±0.8 kcal/mol)

{"reaction": "C#CC=O + CC(=O)c1ccc(F)cc1 ⇌ C#CC(=O)C(=O)c1ccc(F)cc1 + C", "type": "reverse of the exchange of groups with methane", "delta_h_kcal_per_mol": -1.6, "gibbs_energy_of_reaction_kcal_per_mol": 0.8}